Calculated geometry (isolated molecules, Å, at the energy minimum)

37
C11H23N3
H -2.16 -1.54 -0.40
H 2.36 -3.23 0.29
C -0.95 0.79 1.71
H 2.89 -1.23 1.39
H -0.80 2.58 2.86
H 1.89 -0.47 -2.32
H 1.15 1.13 2.11
H -2.30 2.83 0.20
H -1.41 -1.82 1.15
H -1.86 0.76 -0.09
C 2.05 -2.36 -0.29
N 0.58 -2.42 -0.51
H -1.00 0.16 2.60
H -0.63 3.32 0.45
H -1.74 -1.21 -2.28
H 0.67 1.52 0.46
H -0.95 -0.07 -3.36
H 0.97 0.95 -2.84
C 0.89 -0.60 0.85
H -1.93 4.13 1.31
N -0.07 -0.22 -1.48
H 2.84 -0.33 -0.11
C -0.00 -1.11 -0.29
C -1.58 3.16 0.95
H 0.60 -1.25 1.68
H 2.61 -2.38 -1.22
H -2.45 2.04 2.56
C 1.19 0.31 -1.98
C -0.77 -0.83 -2.59
N -1.85 0.18 0.73
C 2.30 -1.05 0.49
H 0.34 -2.83 -1.40
C -1.42 -1.15 0.30
H -0.21 -1.64 -3.06
H 1.69 0.92 -1.24
C -1.47 2.17 2.10
C 0.53 0.81 1.27

Structure: CC[C@@H]1C[C@@H]2CCN[C@@]2(N(C)C)CN1